Computed electron affinities of radicals (isolated molecules, 298.15 K, ±0.6 kcal/mol):

radical: anion, electron affinity (kcal/mol)
- CC([NH])(C#N)C=O: CC([NH-])(C#N)C=O, 54.9
- CC(C)(C)c1cccc(NC(=O)[CH]C(N)=O)c1: CC(C)(C)c1cccc(NC(=O)[CH-]C(N)=O)c1, 65.7
- CC(C)(C)c1cccc([N]C(=O)CC(N)=O)c1: CC(C)(C)c1cccc([N-]C(=O)CC(N)=O)c1, 72.4
- CC(C)(C)c1cccc(NC(=O)CC([NH])=O)c1: CC(C)(C)c1cccc(NC(=O)CC([NH-])=O)c1, 86.5